Bonds broken and formed, computed (isolated molecules, 298.15 K, bond dissociation enthalpies in kJ/mol, from a machine-learned potential, ±2 kJ/mol)

CSc1ccc(C2CO2)o1 + N -> CSc1ccc(N)o1 + C1CO1
Broken: C-C in CSc1ccc(C2CO2)o1 485.3, N-H in N 448.6
Formed: C-N in CSc1ccc(N)o1 464.9, C-H in C1CO1 434.8
ΔH = 933.9 - 899.7 = 34.2 kJ/mol

CN(C)COC(=O)CBr + C -> CCOC(=O)CBr + CNC
Broken: C-N in CN(C)COC(=O)CBr 355.5, C-H in C 438.0
Formed: C-C in CCOC(=O)CBr 379.9, N-H in CNC 392.6
ΔH = 793.5 - 772.5 = 21.0 kJ/mol